Calculated enthalpies of isomers (isolated molecules, 298.15 K)

**C13H15F3N2O3S (±4 kJ/mol)**

isomer: enthalpy above the lowest of these (kJ/mol)
COC(=O)[C@H]1CCCC[C@@H]1Sc1cncc(OC(F)(F)F)n1: 0
O=S(=O)(Nc1ccc(C(F)(F)F)cc1)[C@H]1CN[C@H]2CCO[C@@H]12: 74

**C8H9N3O4 (±1 kJ/mol)**

CCOc1ccnc([N+](=O)[O-])c1/C=N\O: 2
CCOc1ccnc([N+](=O)[O-])c1/C=N/O: 0

**C7H11NSi (±0.8 kJ/mol)**

N#C[C@H]1C=CCC[C@@H]1[SiH3]: 0
N#C[C@H]1C=CCC[C@H]1[SiH3]: 0